Tautomers (calculated, isolated molecules, 298.15 K, ±0.4 to 0.9 kcal/mol)

{"tautomer_a": "CC(=O)OC1CCCC(=CO)O1", "tautomer_b": "CC(=O)OC1CCCC(C=O)O1", "delta_h_a_to_b_kcal_per_mol": -5.1, "delta_g_a_to_b_kcal_per_mol": -5.4}
{"tautomer_a": "C=C(O)OC1CCCC(C=O)O1", "tautomer_b": "CC(=O)OC1CCCC(C=O)O1", "delta_h_a_to_b_kcal_per_mol": -26.5, "delta_g_a_to_b_kcal_per_mol": -28.6}
{"tautomer_a": "C=C(O)OC1CCCC(=CO)O1", "tautomer_b": "CC(=O)OC1CCCC(C=O)O1", "delta_h_a_to_b_kcal_per_mol": -34.1, "delta_g_a_to_b_kcal_per_mol": -34.9}
{"tautomer_a": "O=Cc1cc(=O)cc[nH]1", "tautomer_b": "O=Cc1cc(O)ccn1", "delta_h_a_to_b_kcal_per_mol": -1.9, "delta_g_a_to_b_kcal_per_mol": -2.0}
{"tautomer_a": "O=CC1=NC=CC(=O)C1", "tautomer_b": "O=Cc1cc(O)ccn1", "delta_h_a_to_b_kcal_per_mol": -20.1, "delta_g_a_to_b_kcal_per_mol": -19.2}
{"tautomer_a": "CCc1cccc2c1N=C(N)C2", "tautomer_b": "CCc1cccc2cc(N)[nH]c12", "delta_h_a_to_b_kcal_per_mol": 1.5, "delta_g_a_to_b_kcal_per_mol": 1.3}
{"tautomer_a": "CCc1cccc2c1NC(=N)C2", "tautomer_b": "CCc1cccc2cc(N)[nH]c12", "delta_h_a_to_b_kcal_per_mol": -1.1, "delta_g_a_to_b_kcal_per_mol": -1.0}
{"tautomer_a": "OC=Cn1cnnn1", "tautomer_b": "O=CCn1cnnn1", "delta_h_a_to_b_kcal_per_mol": -0.6, "delta_g_a_to_b_kcal_per_mol": -1.4}
{"tautomer_a": "OC(c1ccc2n[nH]nc2c1)C1CCc2[nH]nnc2C1", "tautomer_b": "OC(c1ccc2[nH]nnc2c1)C1CCc2[nH]nnc2C1", "delta_h_a_to_b_kcal_per_mol": 0.0, "delta_g_a_to_b_kcal_per_mol": -0.1}
{"tautomer_a": "OC(c1ccc2nn[nH]c2c1)C1CCc2n[nH]nc2C1", "tautomer_b": "OC(c1ccc2[nH]nnc2c1)C1CCc2[nH]nnc2C1", "delta_h_a_to_b_kcal_per_mol": 3.5, "delta_g_a_to_b_kcal_per_mol": 3.4}
{"tautomer_a": "OC(c1ccc2nn[nH]c2c1)C1CCc2[nH]nnc2C1", "tautomer_b": "OC(c1ccc2[nH]nnc2c1)C1CCc2[nH]nnc2C1", "delta_h_a_to_b_kcal_per_mol": 0.1, "delta_g_a_to_b_kcal_per_mol": -0.2}
{"tautomer_a": "OC(c1ccc2n[nH]nc2c1)C1CCc2n[nH]nc2C1", "tautomer_b": "OC(c1ccc2[nH]nnc2c1)C1CCc2[nH]nnc2C1", "delta_h_a_to_b_kcal_per_mol": 3.9, "delta_g_a_to_b_kcal_per_mol": 3.7}
{"tautomer_a": "CN(C)CNS(=O)(=O)C=[N+]([O-])O", "tautomer_b": "CN(C)CNS(=O)(=O)C[N+](=O)[O-]", "delta_h_a_to_b_kcal_per_mol": -14.2, "delta_g_a_to_b_kcal_per_mol": -13.7}